# Bond dissociation enthalpies, computed (isolated molecules, 298.15 K, some bonds left out, ±0.5 kcal/mol)

## NC1([N+](=O)[O-])CSCS1

bond	radicals formed	bond dissociation enthalpy (kcal/mol)
N-H	[NH]C1([N+](=O)[O-])CSCS1 + hydrogen atom ([H])	101.6
C-H	NC1([N+](=O)[O-])[CH]SCS1 + hydrogen atom ([H])	89.2
C-H	NC1([N+](=O)[O-])CS[CH]S1 + hydrogen atom ([H])	88.0
C-N	amino radical ([NH2]) + O=[N+]([O-])[C]1CSCS1	76.2
C-N	N[C]1CSCS1 + O=[N+][O-]	50.1

## CP(C)c1cncnn1

bond	radicals formed	bond dissociation enthalpy (kcal/mol)
C-H	CP(C)c1cn[c]nn1 + hydrogen atom ([H])	110.0
C-H	CP(C)c1[c]ncnn1 + hydrogen atom ([H])	106.1
C-H	[CH2]P(C)c1cncnn1 + hydrogen atom ([H])	98.2
C-P	C[P]C + [c]1cncnn1	82.6
C-P	methyl radical ([CH3]) + C[P]c1cncnn1	71.1

## C=CC(C)(C)CO

bond	radicals formed	bond dissociation enthalpy (kcal/mol)
C-H	[CH]=CC(C)(C)CO + hydrogen atom ([H])	111.1
C-H	C=[C]C(C)(C)CO + hydrogen atom ([H])	107.6
O-H	C=CC(C)(C)C[O] + hydrogen atom ([H])	105.5
C-H	[CH2]C(C)(C=C)CO + hydrogen atom ([H])	102.5
C-C	vinyl radical ([CH]=C) + C[C](C)CO	99.0
C-O	[CH2]C(C)(C)C=C + hydroxyl radical ([OH])	96.2
C-H	C=CC(C)(C)[CH]O + hydrogen atom ([H])	95.5
C-C	C=C[C](C)CO + methyl radical ([CH3])	74.7
C-C	C=C[C](C)C + [CH2]O	71.1

## CC(=O)C=C(O)N(C)C

bond	radicals formed	bond dissociation enthalpy (kcal/mol)
C-O	CC(=O)C=[C]N(C)C + hydroxyl radical ([OH])	121.2
C-C	acetyl radical (C[C]=O) + [CH]=C(O)N(C)C	117.8
C-H	CC(=O)[C]=C(O)N(C)C + hydrogen atom ([H])	117.0
C-H	[CH2]N(C)C(O)=CC(C)=O + hydrogen atom ([H])	92.5
O-H	CC(=O)C=C([O])N(C)C + hydrogen atom ([H])	92.1
C-C	methyl radical ([CH3]) + CN(C)C(O)=C[C]=O	90.2
C-N	C[N]C(O)=CC(C)=O + methyl radical ([CH3])	75.7